Bond lengths and angles, computed (isolated molecules, atoms numbered as in the SMILES, hydrogens last)

CC(=O)NCNC(=O)NCS(C)(=O)=O

| bond | length (Å) |
| --- | --- |
| C1-C2 | 1.500 |
| C2=O3 | 1.225 |
| C2-N4 | 1.361 |
| N4-C5 | 1.448 |
| C5-N6 | 1.440 |
| N6-C7 | 1.374 |
| C7=O8 | 1.222 |
| C7-N9 | 1.368 |
| N9-C10 | 1.425 |
| C10-S11 | 1.821 |
| S11-C12 | 1.764 |
| S11=O13 | 1.436 |
| S11=O14 | 1.440 |

| angle | value (degrees) |
| --- | --- |
| C1-C2-O3 | 122.2 |
| C1-C2-N4 | 116.2 |
| O3-C2-N4 | 121.6 |
| C2-N4-C5 | 122.3 |
| N4-C5-N6 | 115.5 |
| C5-N6-C7 | 125.5 |
| N6-C7-O8 | 121.3 |
| N6-C7-N9 | 116.1 |
| O8-C7-N9 | 122.6 |
| C7-N9-C10 | 117.9 |
| N9-C10-S11 | 113.8 |
| C10-S11-C12 | 105.7 |
| C10-S11-O13 | 106.5 |
| C10-S11-O14 | 107.6 |

CC(=O)OCNC(=O)NCBr

| bond | length (Å) |
| --- | --- |
| C1-C2 | 1.497 |
| C2=O3 | 1.208 |
| C2-O4 | 1.344 |
| O4-C5 | 1.443 |
| C5-N6 | 1.420 |
| N6-C7 | 1.374 |
| C7=O8 | 1.211 |
| C7-N9 | 1.387 |
| N9-C10 | 1.411 |
| C10-Br11 | 1.980 |

| angle | value (degrees) |
| --- | --- |
| C1-C2-O3 | 125.4 |
| C1-C2-O4 | 111.5 |
| O3-C2-O4 | 123.1 |
| C2-O4-C5 | 114.2 |
| O4-C5-N6 | 113.2 |
| C5-N6-C7 | 119.7 |
| N6-C7-O8 | 123.8 |
| N6-C7-N9 | 113.5 |
| O8-C7-N9 | 122.7 |
| C7-N9-C10 | 118.5 |
| N9-C10-Br11 | 113.1 |

CC(=O)OCNC(=O)NCC(=O)O

| bond | length (Å) |
| --- | --- |
| C1-C2 | 1.495 |
| C2=O3 | 1.209 |
| C2-O4 | 1.343 |
| O4-C5 | 1.444 |
| C5-N6 | 1.417 |
| N6-C7 | 1.376 |
| C7=O8 | 1.232 |
| C7-N9 | 1.350 |
| N9-C10 | 1.451 |
| C10-C11 | 1.527 |
| C11=O12 | 1.201 |
| C11-O13 | 1.335 |

| angle | value (degrees) |
| --- | --- |
| C1-C2-O3 | 125.0 |
| C1-C2-O4 | 111.4 |
| O3-C2-O4 | 123.5 |
| C2-O4-C5 | 116.9 |
| O4-C5-N6 | 113.1 |
| C5-N6-C7 | 127.9 |
| N6-C7-O8 | 119.6 |
| N6-C7-N9 | 117.4 |
| O8-C7-N9 | 123.1 |
| C7-N9-C10 | 120.0 |
| N9-C10-C11 | 114.4 |
| C10-C11-O12 | 122.4 |
| C10-C11-O13 | 115.4 |
| O12-C11-O13 | 122.2 |

CC(=O)OCNC(=O)NCC(C)(C)C

| bond | length (Å) |
| --- | --- |
| C1-C2 | 1.498 |
| C2=O3 | 1.209 |
| C2-O4 | 1.341 |
| O4-C5 | 1.449 |
| C5-N6 | 1.417 |
| N6-C7 | 1.389 |
| C7=O8 | 1.217 |
| C7-N9 | 1.362 |
| N9-C10 | 1.448 |
| C10-C11 | 1.534 |
| C11-C12 | 1.526 |
| C11-C13 | 1.525 |
| C11-C14 | 1.526 |

| angle | value (degrees) |
| --- | --- |
| C1-C2-O3 | 125.2 |
| C1-C2-O4 | 111.4 |
| O3-C2-O4 | 123.3 |
| C2-O4-C5 | 114.5 |
| O4-C5-N6 | 113.5 |
| C5-N6-C7 | 118.6 |
| N6-C7-O8 | 122.4 |
| N6-C7-N9 | 113.9 |
| O8-C7-N9 | 123.7 |
| C7-N9-C10 | 121.6 |
| N9-C10-C11 | 114.3 |
| C10-C11-C12 | 110.0 |
| C10-C11-C13 | 110.1 |
| C10-C11-C14 | 107.4 |

CC(=O)OCNC(=O)NCC(N)=O

| bond | length (Å) |
| --- | --- |
| C1-C2 | 1.497 |
| C2=O3 | 1.208 |
| C2-O4 | 1.344 |
| O4-C5 | 1.444 |
| C5-N6 | 1.418 |
| N6-C7 | 1.376 |
| C7=O8 | 1.224 |
| C7-N9 | 1.360 |
| N9-C10 | 1.449 |
| C10-C11 | 1.527 |
| C11-N12 | 1.351 |
| C11=O13 | 1.217 |

| angle | value (degrees) |
| --- | --- |
| C1-C2-O3 | 125.4 |
| C1-C2-O4 | 111.5 |
| O3-C2-O4 | 123.0 |
| C2-O4-C5 | 114.2 |
| O4-C5-N6 | 113.2 |
| C5-N6-C7 | 119.9 |
| N6-C7-O8 | 122.4 |
| N6-C7-N9 | 115.0 |
| O8-C7-N9 | 122.6 |
| C7-N9-C10 | 121.0 |
| N9-C10-C11 | 113.4 |
| C10-C11-N12 | 114.3 |
| C10-C11-O13 | 121.6 |
| N12-C11-O13 | 124.1 |

CC(=O)OCNC(=O)NCCN

| bond | length (Å) |
| --- | --- |
| C1-C2 | 1.499 |
| C2=O3 | 1.208 |
| C2-O4 | 1.340 |
| O4-C5 | 1.448 |
| C5-N6 | 1.417 |
| N6-C7 | 1.375 |
| C7=O8 | 1.219 |
| C7-N9 | 1.379 |
| N9-C10 | 1.455 |
| C10-C11 | 1.524 |
| C11-N12 | 1.464 |

| angle | value (degrees) |
| --- | --- |
| C1-C2-O3 | 125.0 |
| C1-C2-O4 | 111.4 |
| O3-C2-O4 | 123.7 |
| C2-O4-C5 | 114.8 |
| O4-C5-N6 | 113.2 |
| C5-N6-C7 | 118.5 |
| N6-C7-O8 | 123.7 |
| N6-C7-N9 | 114.8 |
| O8-C7-N9 | 121.5 |
| C7-N9-C10 | 125.6 |
| N9-C10-C11 | 114.0 |
| C10-C11-N12 | 110.7 |